Conformers, computed (gas phase, atoms numbered as in the SMILES, hydrogens last, ±0.1 kcal/mol)

**O=C(COC(F)(F)F)Nc1nnn[nH]1**

conformer	shape	energy above the lowest (kcal/mol)
1	O1-C2-C3-O4 -180°; C2-C3-O4-C5 -179°; C3-O4-C5-F6 -60°; O1-C2-N9-C10 0°; C2-N9-C10-N11 -180°; hydrogen bond N14-H···O1 2.15 Å	0.00
2	O1-C2-C3-O4 174°; C2-C3-O4-C5 -104°; C3-O4-C5-F6 -64°; O1-C2-N9-C10 -1°; C2-N9-C10-N11 -179°; hydrogen bond N14-H···O1 2.15 Å	0.50
3	O1-C2-C3-O4 -14°; C2-C3-O4-C5 -91°; C3-O4-C5-F6 52°; O1-C2-N9-C10 -1°; C2-N9-C10-N11 -179°; hydrogen bond N14-H···O1 2.16 Å	4.36
4	O1-C2-C3-O4 -1°; C2-C3-O4-C5 -180°; C3-O4-C5-F6 -180°; O1-C2-N9-C10 0°; C2-N9-C10-N11 180°; hydrogen bond N14-H···O1 2.16 Å	4.71

**OB(O)OCc1c[nH]cc1C(F)(F)F**

conformer	shape	energy above the lowest (kcal/mol)
1	H15-O1-B2-O3 0°; O1-B2-O3-H16 -179°; O1-B2-O4-C5 3°; B2-O4-C5-C6 -162°; O4-C5-C6-C7 122°	0.00
2	H15-O1-B2-O3 -177°; O1-B2-O3-H16 -178°; O1-B2-O4-C5 -2°; B2-O4-C5-C6 -73°; O4-C5-C6-C7 -46°	1.80
3	H15-O1-B2-O3 0°; O1-B2-O3-H16 -1°; O1-B2-O4-C5 -180°; B2-O4-C5-C6 -179°; O4-C5-C6-C7 1°	3.46
4	H15-O1-B2-O3 -1°; O1-B2-O3-H16 -2°; O1-B2-O4-C5 -178°; B2-O4-C5-C6 83°; O4-C5-C6-C7 -95°	4.28

**O=CNC(=O)NOc1ccccc1**

conformer	shape	energy above the lowest (kcal/mol)
1	O1-C2-N3-C4 -179°; C2-N3-C4-O5 1°; N3-C4-N6-O7 -25°; C4-N6-O7-C8 120°; N6-O7-C8-C9 178°	0.00
2	O1-C2-N3-C4 178°; C2-N3-C4-O5 -2°; N3-C4-N6-O7 25°; C4-N6-O7-C8 -119°; N6-O7-C8-C9 8°	0.01
3	O1-C2-N3-C4 4°; C2-N3-C4-O5 170°; N3-C4-N6-O7 162°; C4-N6-O7-C8 98°; N6-O7-C8-C9 -180°; hydrogen bond N6-H···O1 1.94 Å	0.82

**FCCCF**

conformer	shape	energy above the lowest (kcal/mol)
1	F1-C2-C3-C4 65°; C2-C3-C4-F5 66°	0.00
2	F1-C2-C3-C4 61°; C2-C3-C4-F5 177°	0.93
3	F1-C2-C3-C4 180°; C2-C3-C4-F5 -180°	2.12
4	F1-C2-C3-C4 71°; C2-C3-C4-F5 -69°	2.76

**O=C(O)C/C=C/c1cccc([SiH3])c1**

conformer	shape	energy above the lowest (kcal/mol)
1	O1-C2-O3-H14 0°; O1-C2-C4-C5 14°; C2-C4-C5-C6 132°; C5-C6-C7-C8 12°	0.00
2	O1-C2-O3-H14 0°; O1-C2-C4-C5 14°; C2-C4-C5-C6 129°; C5-C6-C7-C8 19°	0.00
3	O1-C2-O3-H14 0°; O1-C2-C4-C5 -17°; C2-C4-C5-C6 -129°; C5-C6-C7-C8 -8°	0.02
4	O1-C2-O3-H14 -1°; O1-C2-C4-C5 -14°; C2-C4-C5-C6 -132°; C5-C6-C7-C8 -176°	0.13
5	O1-C2-O3-H14 -1°; O1-C2-C4-C5 -15°; C2-C4-C5-C6 -130°; C5-C6-C7-C8 161°	0.15

**O=C(O)C/C=C\c1cccc([SiH3])c1**

conformer	shape	energy above the lowest (kcal/mol)
1	O1-C2-O3-H14 -1°; O1-C2-C4-C5 105°; C2-C4-C5-C6 -105°; C5-C6-C7-C8 -141°	0.00
2	O1-C2-O3-H14 1°; O1-C2-C4-C5 19°; C2-C4-C5-C6 -103°; C5-C6-C7-C8 -135°	0.52
3	O1-C2-O3-H14 1°; O1-C2-C4-C5 -87°; C2-C4-C5-C6 -116°; C5-C6-C7-C8 -138°	0.67
4	O1-C2-O3-H14 1°; O1-C2-C4-C5 -93°; C2-C4-C5-C6 -117°; C5-C6-C7-C8 -138°	0.77
5	O1-C2-O3-H14 1°; O1-C2-C4-C5 -93°; C2-C4-C5-C6 -117°; C5-C6-C7-C8 44°	0.87